# Calculated dissociation curves (gas phase, molecules kept rigid in the shapes that they have in contact, zero with the same shapes far apart, ±0.004 eV)

## COC(=O)O and hydrogen cyanide (C#N), O···H

distance (Å),energy (eV)
1.62,-0.091
1.82,-0.220
2.02,-0.249
2.22,-0.234
2.42,-0.204
2.72,-0.157
3.02,-0.118
3.52,-0.075
4.02,-0.049
5.02,-0.023
6.02,-0.012
8.02,-0.004

## COC[C@@H]1CO1 and aniline (Nc1ccccc1), O···H

distance (Å),energy (eV)
1.67,-0.077
1.87,-0.202
2.07,-0.230
2.27,-0.216
2.47,-0.188
2.77,-0.144
3.07,-0.108
3.57,-0.066
4.07,-0.042
5.07,-0.019
6.07,-0.009
8.07,-0.004